## Electron affinities of radicals (computed, isolated molecules, 298.15 K, machine-learned potential, ±0.5 kcal/mol)

{"radical": "C#CC1CCCC1C[NH]", "anion": "C#CC1CCCC1C[NH-]", "electron_affinity_kcal_per_mol": 23.4}
{"radical": "C#CC1CCC[C]1C(C)=O", "anion": "C#CC1CCC[C-]1C(C)=O", "electron_affinity_kcal_per_mol": 38.4}
{"radical": "C#CC1CCC[C]1C(=O)O", "anion": "C#CC1CCC[C-]1C(=O)O", "electron_affinity_kcal_per_mol": 39.7}
{"radical": "C#CC1CCCC1C([CH2])=O", "anion": "C#CC1CCCC1C([CH2-])=O", "electron_affinity_kcal_per_mol": 47.7}
{"radical": "C#CC1CCCC1C[O]", "anion": "C#CC1CCCC1C[O-]", "electron_affinity_kcal_per_mol": 49.0}
{"radical": "[C]#CC1CCCC1C1CC1", "anion": "[C-]#CC1CCCC1C1CC1", "electron_affinity_kcal_per_mol": 68.7}
{"radical": "[C]#CC1CCCC1C(C)C", "anion": "[C-]#CC1CCCC1C(C)C", "electron_affinity_kcal_per_mol": 69.3}
{"radical": "[C]#CC1CCCC1CN", "anion": "[C-]#CC1CCCC1CN", "electron_affinity_kcal_per_mol": 71.0}
{"radical": "[C]#CC1CCCC1C(C)=O", "anion": "[C-]#CC1CCCC1C(C)=O", "electron_affinity_kcal_per_mol": 75.6}
{"radical": "[C]#CC1CCCC1CO", "anion": "[C-]#CC1CCCC1CO", "electron_affinity_kcal_per_mol": 76.3}
{"radical": "C#CC1CCCC1C([O])=O", "anion": "C#CC1CCCC1C(=O)[O-]", "electron_affinity_kcal_per_mol": 83.5}
{"radical": "[C]#CC1CCCC1C(=O)O", "anion": "[C-]#CC1CCCC1C(=O)O", "electron_affinity_kcal_per_mol": 84.7}